**Bond strengths (computed, gas phase, 298.15 K, ±0.6 kcal/mol)**

C=Cc1cccc(NC(=O)CC)c1

bond: radicals formed; bond dissociation enthalpy (kcal/mol)
- C-N: C=Cc1cccc([NH])c1 + CC[C]=O; 83.2
- C-C: [CH2]C(=O)Nc1cccc(C=C)c1 + [CH3]; 86.3
- C-C: C=Cc1cccc(N[C]=O)c1 + [CH2]C; 87.0
- C-H: C=Cc1cccc(NC(=O)[CH]C)c1 + [H]; 92.9
- N-H: C=Cc1cccc([N]C(=O)CC)c1 + [H]; 96.2
- C-H: [CH2]CC(=O)Nc1cccc(C=C)c1 + [H]; 101.2
- C-H: C=[C]c1cccc(NC(=O)CC)c1 + [H]; 103.9
- C-N: C=Cc1c[c]ccc1 + CCC([NH])=O; 109.8
- C-H: [CH]=Cc1cccc(NC(=O)CC)c1 + [H]; 111.0
- C-H: C=Cc1[c]c(NC(=O)CC)ccc1 + [H]; 112.5
- C-H: C=Cc1c[c]cc(NC(=O)CC)c1 + [H]; 112.8
- C-H: C=Cc1[c]ccc(NC(=O)CC)c1 + [H]; 113.2
- C-H: C=Cc1cc[c]c(NC(=O)CC)c1 + [H]; 113.3
- C-C: [CH]=C + CCC(=O)Nc1c[c]ccc1; 116.0

C=Cc1cccc(NC(=O)CCC)c1

- C-N: C=Cc1cccc([NH])c1 + CCC[C]=O; 83.6
- C-C: [CH2]C(=O)Nc1cccc(C=C)c1 + [CH2]C; 85.6
- C-C: C=Cc1cccc(N[C]=O)c1 + [CH2]CC; 87.7
- C-C: [CH2]CC(=O)Nc1cccc(C=C)c1 + [CH3]; 89.5
- C-H: C=Cc1cccc(NC(=O)[CH]CC)c1 + [H]; 94.0
- N-H: C=Cc1cccc([N]C(=O)CCC)c1 + [H]; 96.5
- C-H: C=Cc1cccc(NC(=O)C[CH]C)c1 + [H]; 98.3
- C-H: [CH2]CCC(=O)Nc1cccc(C=C)c1 + [H]; 101.7
- C-H: C=[C]c1cccc(NC(=O)CCC)c1 + [H]; 103.9
- C-N: C=Cc1c[c]ccc1 + CCCC([NH])=O; 110.3
- C-H: [CH]=Cc1cccc(NC(=O)CCC)c1 + [H]; 111.4
- C-H: C=Cc1[c]c(NC(=O)CCC)ccc1 + [H]; 112.5
- C-H: C=Cc1c[c]cc(NC(=O)CCC)c1 + [H]; 112.9
- C-H: C=Cc1[c]ccc(NC(=O)CCC)c1 + [H]; 113.2
- C-H: C=Cc1cc[c]c(NC(=O)CCC)c1 + [H]; 113.3
- C-C: [CH]=C + CCCC(=O)Nc1c[c]ccc1; 116.1

C=Cc1cccc(NC(=O)CCN)c1

- C-C: [CH2]C(=O)Nc1cccc(C=C)c1 + [CH2]N; 82.1
- C-N: C=Cc1cccc([NH])c1 + NCC[C]=O; 86.0
- C-N: [CH2]CC(=O)Nc1cccc(C=C)c1 + [NH2]; 88.6
- C-C: C=Cc1cccc(N[C]=O)c1 + [CH2]CN; 91.0
- C-H: C=Cc1cccc(NC(=O)C[CH]N)c1 + [H]; 92.9
- C-H: C=Cc1cccc(NC(=O)[CH]CN)c1 + [H]; 96.9
- N-H: C=Cc1cccc([N]C(=O)CCN)c1 + [H]; 98.5
- N-H: C=Cc1cccc(NC(=O)CC[NH])c1 + [H]; 100.7
- C-H: C=[C]c1cccc(NC(=O)CCN)c1 + [H]; 103.9
- C-H: [CH]=Cc1cccc(NC(=O)CCN)c1 + [H]; 111.1
- C-N: C=Cc1c[c]ccc1 + [NH]C(=O)CCN; 112.3
- C-H: C=Cc1[c]c(NC(=O)CCN)ccc1 + [H]; 112.4
- C-H: C=Cc1c[c]cc(NC(=O)CCN)c1 + [H]; 112.6
- C-H: C=Cc1cc[c]c(NC(=O)CCN)c1 + [H]; 113.4
- C-H: C=Cc1[c]ccc(NC(=O)CCN)c1 + [H]; 113.5
- C-C: [CH]=C + NCCC(=O)Nc1c[c]ccc1; 115.9

C=Cc1cccc(NC(=O)CCO)c1

- C-N: C=Cc1cccc([NH])c1 + O=[C]CCO; 85.1
- C-C: [CH2]C(=O)Nc1cccc(C=C)c1 + [CH2]O; 85.6
- C-C: C=Cc1cccc(N[C]=O)c1 + [CH2]CO; 90.2
- C-H: C=Cc1cccc(NC(=O)C[CH]O)c1 + [H]; 94.2
- C-H: C=Cc1cccc(NC(=O)[CH]CO)c1 + [H]; 95.6
- C-O: [CH2]CC(=O)Nc1cccc(C=C)c1 + [OH]; 96.4
- N-H: C=Cc1cccc([N]C(=O)CCO)c1 + [H]; 96.7
- C-H: C=[C]c1cccc(NC(=O)CCO)c1 + [H]; 103.7
- O-H: C=Cc1cccc(NC(=O)CC[O])c1 + [H]; 106.6
- C-N: C=Cc1c[c]ccc1 + [NH]C(=O)CCO; 111.2
- C-H: [CH]=Cc1cccc(NC(=O)CCO)c1 + [H]; 112.0
- C-H: C=Cc1[c]c(NC(=O)CCO)ccc1 + [H]; 112.5
- C-H: C=Cc1c[c]cc(NC(=O)CCO)c1 + [H]; 113.0
- C-H: C=Cc1[c]ccc(NC(=O)CCO)c1 + [H]; 113.2
- C-H: C=Cc1cc[c]c(NC(=O)CCO)c1 + [H]; 113.3
- C-C: [CH]=C + O=C(CCO)Nc1c[c]ccc1; 116.2